**Bond strengths of CC(=O)NCCC(N)CCc1ccccc1 (computed, gas phase, 298.15 K, machine-learned potential, ±0.03 eV)**

| bond | radicals formed | bond dissociation enthalpy (eV) |
| --- | --- | --- |
| C-H | CC(=O)NCCC(N)CCc1cc[c]cc1 + [H] | 4.897 |
| C-H | CC(=O)NCCC(N)CCc1[c]cccc1 + [H] | 4.889 |
| C-H | CC(=O)NCCC(N)CCc1c[c]ccc1 + [H] | 4.884 |
| N-H | CC(=O)[N]CCC(N)CCc1ccccc1 + [H] | 4.717 |
| C-C | [CH2]CC(N)CCNC(C)=O + [c]1ccccc1 | 4.433 |
| C-H | CC(=O)NCCC(N)[CH]Cc1ccccc1 + [H] | 4.310 |
| C-H | CC(=O)NC[CH]C(N)CCc1ccccc1 + [H] | 4.306 |
| N-H | CC(=O)NCCC([NH])CCc1ccccc1 + [H] | 4.293 |
| C-N | C[C]=O + [NH]CCC(N)CCc1ccccc1 | 4.244 |
| C-H | [CH2]C(=O)NCCC(N)CCc1ccccc1 + [H] | 4.227 |
| C-N | CC([NH])=O + [CH2]CC(N)CCc1ccccc1 | 4.194 |
| C-H | CC(=O)N[CH]CC(N)CCc1ccccc1 + [H] | 3.939 |
| C-H | CC(=O)NCCC(N)C[CH]c1ccccc1 + [H] | 3.928 |
| C-H | CC(=O)NCC[C](N)CCc1ccccc1 + [H] | 3.909 |
| C-C | [CH3] + NC(CCN[C]=O)CCc1ccccc1 | 3.812 |
| C-C | [CH2]NC(C)=O + [CH2]C(N)CCc1ccccc1 | 3.682 |
| C-C | [CH2]CNC(C)=O + N[CH]CCc1ccccc1 | 3.668 |
| C-N | CC(=O)NCC[CH]CCc1ccccc1 + [NH2] | 3.630 |
| C-C | CC(=O)NCC[CH]N + [CH2]Cc1ccccc1 | 3.619 |
| C-C | [CH2]C(N)CCNC(C)=O + [CH2]c1ccccc1 | 3.344 |